# Heats of reaction, computed (isolated molecules, 298.15 K, from a machine-learned potential, ±3 kJ/mol)

{"reaction": "N#CC1CNCSC1 + C (methane) → C#N (hydrogen cyanide) + CC1CNCSC1", "type": "exchange of groups with methane", "delta_h_kj_per_mol": 33.9, "delta_g_kj_per_mol": 32.7}
{"reaction": "N#CC1CNCSC1 + OO (hydrogen peroxide) → N#CC1CNCS(=O)C1 + O (water)", "type": "oxidation of the sulfur atom with hydrogen peroxide", "delta_h_kj_per_mol": -218.1, "delta_g_kj_per_mol": -212.2}
{"reaction": "N#CC1CNCSC1 + O (water) → NC(=O)C1CNCSC1", "type": "addition of water to the C≡N bond", "delta_h_kj_per_mol": -73.0, "delta_g_kj_per_mol": -27.5}
{"reaction": "N#CC1CNCSC1 + ClCl (chlorine) → N#CC1CNCSC1Cl + Cl (hydrogen chloride)", "type": "chlorination of a saturated carbon", "delta_h_kj_per_mol": -116.6, "delta_g_kj_per_mol": -113.6}
{"reaction": "O=CC1COC(=O)C1c1ccc(C(F)(F)F)cc1 + CO (methanol) → COC(O)C1COC(=O)C1c1ccc(C(F)(F)F)cc1", "type": "addition of methanol to the carbonyl group", "delta_h_kj_per_mol": -61.2, "delta_g_kj_per_mol": -6.4}
{"reaction": "O=CC1COC(=O)C1c1ccc(C(F)(F)F)cc1 + CN (methylamine) → CN=CC1COC(=O)C1c1ccc(C(F)(F)F)cc1 + O (water)", "type": "imine formation with methylamine", "delta_h_kj_per_mol": -26.9, "delta_g_kj_per_mol": -21.0}
{"reaction": "O=CC1COC(=O)C1c1ccc(C(F)(F)F)cc1 + ClCl (chlorine) → O=CC1COC(=O)C1c1ccc(C(F)(F)F)c(Cl)c1 + Cl (hydrogen chloride)", "type": "chlorination of the aromatic ring", "delta_h_kj_per_mol": -108.4, "delta_g_kj_per_mol": -104.7}
{"reaction": "O=CC1COC(=O)C1c1ccc(C(F)(F)F)cc1 + ClCl (chlorine) → O=CC1COC(=O)C1c1ccc(C(F)(F)F)cc1Cl + Cl (hydrogen chloride)", "type": "chlorination of the aromatic ring", "delta_h_kj_per_mol": -118.7, "delta_g_kj_per_mol": -114.9}
{"reaction": "COc1cc(N)cc(P(C)C)c1 + O[N+](=O)[O-] (nitric acid) → COc1cc(P(C)C)cc(N)c1[N+](=O)[O-] + O (water)", "type": "nitration of the aromatic ring with nitric acid", "delta_h_kj_per_mol": -110.0, "delta_g_kj_per_mol": -102.4}
{"reaction": "COc1cc(N)cc(P(C)C)c1 + ClCl (chlorine) → COc1cc(P(C)C)cc(N)c1Cl + Cl (hydrogen chloride)", "type": "chlorination of the aromatic ring", "delta_h_kj_per_mol": -121.5, "delta_g_kj_per_mol": -118.4}
{"reaction": "COc1cc(N)cc(P(C)C)c1 + ClCl (chlorine) → CP(C)c1cc(N)cc(OCCl)c1 + Cl (hydrogen chloride)", "type": "chlorination of a saturated carbon", "delta_h_kj_per_mol": -127.7, "delta_g_kj_per_mol": -124.4}
{"reaction": "COc1cc(N)cc(P(C)C)c1 + ClCl (chlorine) → COc1cc(N)c(Cl)c(P(C)C)c1 + Cl (hydrogen chloride)", "type": "chlorination of the aromatic ring", "delta_h_kj_per_mol": -125.2, "delta_g_kj_per_mol": -120.9}
{"reaction": "CN(C)CNC(=O)C(N)S(C)(=O)=O + ClCl (chlorine) → CN(C)C(Cl)NC(=O)C(N)S(C)(=O)=O + Cl (hydrogen chloride)", "type": "chlorination of a saturated carbon", "delta_h_kj_per_mol": -132.8, "delta_g_kj_per_mol": -131.6}
{"reaction": "CN(C)CNC(=O)C(N)S(C)(=O)=O + ClCl (chlorine) → CN(CCl)CNC(=O)C(N)S(C)(=O)=O + Cl (hydrogen chloride)", "type": "chlorination of a saturated carbon", "delta_h_kj_per_mol": -132.1, "delta_g_kj_per_mol": -128.9}
{"reaction": "CN(C)CNC(=O)C(N)S(C)(=O)=O + C (methane) → CC(N)S(C)(=O)=O + CN(C)CNC=O", "type": "exchange of groups with methane", "delta_h_kj_per_mol": 39.4, "delta_g_kj_per_mol": 25.4}
{"reaction": "CN(C)CNC(=O)C(N)S(C)(=O)=O + O (water) → CN(C)CN + CS(=O)(=O)C(N)C(=O)O", "type": "hydrolysis of the C(=O)-N bond", "delta_h_kj_per_mol": 48.4, "delta_g_kj_per_mol": 40.5}
{"reaction": "O=C(CCc1ccccc1)SCCO + ClCl (chlorine) → O=C(CCc1ccc(Cl)cc1)SCCO + Cl (hydrogen chloride)", "type": "chlorination of the aromatic ring", "delta_h_kj_per_mol": -111.5, "delta_g_kj_per_mol": -111.2}
{"reaction": "O=C(CCc1ccccc1)SCCO + ClCl (chlorine) → O=C(SCCO)C(Cl)Cc1ccccc1 + Cl (hydrogen chloride)", "type": "chlorination of a saturated carbon", "delta_h_kj_per_mol": -101.4, "delta_g_kj_per_mol": -102.4}
{"reaction": "O=C(CCc1ccccc1)SCCO → O=CCSC(=O)CCc1ccccc1 + [H][H] (hydrogen)", "type": "loss of hydrogen from the alcohol", "delta_h_kj_per_mol": 86.0, "delta_g_kj_per_mol": 46.3}
{"reaction": "O=C(CCc1ccccc1)SCCO + C (methane) → CCO (ethanol) + CSC(=O)CCc1ccccc1", "type": "exchange of groups with methane", "delta_h_kj_per_mol": 26.2, "delta_g_kj_per_mol": 11.8}
{"reaction": "C=CN1CC(Br)CC1=O → C=CN1C=CCC1=O + Br (hydrogen bromide)", "type": "loss of hydrogen bromide", "delta_h_kj_per_mol": 62.1, "delta_g_kj_per_mol": 16.4}
{"reaction": "C=CN1CC(Br)CC1=O + ClCl (chlorine) → C=CN1CC(Br)C(Cl)C1=O + Cl (hydrogen chloride)", "type": "chlorination of a saturated carbon", "delta_h_kj_per_mol": -110.4, "delta_g_kj_per_mol": -107.9}
{"reaction": "C=CN1CC(Br)CC1=O + C=CC=C (1,3-butadiene) → O=C1CC(Br)CN1C1CC=CCC1", "type": "Diels-Alder reaction with 1,3-butadiene", "delta_h_kj_per_mol": -153.3, "delta_g_kj_per_mol": -91.3}
{"reaction": "C=CN1CC(Br)CC1=O + Cl (hydrogen chloride) → O=C1CC(Br)CN1CCCl", "type": "addition of hydrogen chloride to the C=C bond", "delta_h_kj_per_mol": -46.5, "delta_g_kj_per_mol": -2.1}
{"reaction": "CS(=O)C=COCC(C)(C)C + Cl (hydrogen chloride) → CS(=O)CC(Cl)OCC(C)(C)C", "type": "addition of hydrogen chloride to the C=C bond", "delta_h_kj_per_mol": -64.5, "delta_g_kj_per_mol": -18.9}
{"reaction": "CS(=O)C=COCC(C)(C)C + O (water) → CS(=O)C(O)COCC(C)(C)C", "type": "addition of water to the C=C bond", "delta_h_kj_per_mol": -40.1, "delta_g_kj_per_mol": 7.6}
{"reaction": "CS(=O)C=COCC(C)(C)C + O (water) → CS(=O)CC(O)OCC(C)(C)C", "type": "addition of water to the C=C bond", "delta_h_kj_per_mol": -73.9, "delta_g_kj_per_mol": -24.3}
{"reaction": "CS(=O)C=COCC(C)(C)C + [H][H] (hydrogen) → CS(=O)CCOCC(C)(C)C", "type": "hydrogenation of the C=C bond", "delta_h_kj_per_mol": -109.1, "delta_g_kj_per_mol": -73.7}
{"reaction": "C=CCC=CC(=O)CC#N + BrBr (bromine) → N#CCC(=O)C=CCC(Br)CBr", "type": "addition of bromine to the C=C bond", "delta_h_kj_per_mol": -121.0, "delta_g_kj_per_mol": -73.7}
{"reaction": "C=CCC=CC(=O)CC#N + ClCl (chlorine) → C=CC(Cl)C=CC(=O)CC#N + Cl (hydrogen chloride)", "type": "chlorination of a saturated carbon", "delta_h_kj_per_mol": -116.0, "delta_g_kj_per_mol": -114.9}
{"reaction": "C=CCC=CC(=O)CC#N + [H][H] (hydrogen) → C=CCCCC(=O)CC#N", "type": "hydrogenation of the C=C bond", "delta_h_kj_per_mol": -116.5, "delta_g_kj_per_mol": -80.5}
{"reaction": "C=CCC=CC(=O)CC#N + O (water) → CC(O)CC=CC(=O)CC#N", "type": "addition of water to the C=C bond", "delta_h_kj_per_mol": -55.4, "delta_g_kj_per_mol": -8.6}
{"reaction": "COc1ccc2nc(N(C)C)[nH]c2c1 + ClCl (chlorine) → COc1ccc2nc(N(C)CCl)[nH]c2c1 + Cl (hydrogen chloride)", "type": "chlorination of a saturated carbon", "delta_h_kj_per_mol": -137.8, "delta_g_kj_per_mol": -134.1}
{"reaction": "COc1ccc2nc(N(C)C)[nH]c2c1 + ClCl (chlorine) → CN(C)c1nc2ccc(OCCl)cc2[nH]1 + Cl (hydrogen chloride)", "type": "chlorination of a saturated carbon", "delta_h_kj_per_mol": -129.5, "delta_g_kj_per_mol": -126.6}
{"reaction": "COc1ccc2nc(N(C)C)[nH]c2c1 + ClCl (chlorine) → COc1ccc2nc(N(C)C)[nH]c2c1Cl + Cl (hydrogen chloride)", "type": "chlorination of the aromatic ring", "delta_h_kj_per_mol": -120.7, "delta_g_kj_per_mol": -118.8}
{"reaction": "COc1ccc2nc(N(C)C)[nH]c2c1 + O[N+](=O)[O-] (nitric acid) → COc1cc2[nH]c(N(C)C)nc2cc1[N+](=O)[O-] + O (water)", "type": "nitration of the aromatic ring with nitric acid", "delta_h_kj_per_mol": -108.4, "delta_g_kj_per_mol": -103.1}
{"reaction": "COc1nc(NC(C)=O)co1 + ClCl (chlorine) → CC(=O)Nc1coc(OCCl)n1 + Cl (hydrogen chloride)", "type": "chlorination of a saturated carbon", "delta_h_kj_per_mol": -116.7, "delta_g_kj_per_mol": -113.4}
{"reaction": "COc1nc(NC(C)=O)co1 + O[N+](=O)[O-] (nitric acid) → COc1nc(NC(C)=O)c([N+](=O)[O-])o1 + O (water)", "type": "nitration of the aromatic ring with nitric acid", "delta_h_kj_per_mol": -98.4, "delta_g_kj_per_mol": -89.8}
{"reaction": "COc1nc(NC(C)=O)co1 + C (methane) → CC (ethane) + COc1nc(NC=O)co1", "type": "exchange of groups with methane", "delta_h_kj_per_mol": 37.9, "delta_g_kj_per_mol": 37.2}
{"reaction": "COc1nc(NC(C)=O)co1 + ClCl (chlorine) → COc1nc(NC(=O)CCl)co1 + Cl (hydrogen chloride)", "type": "chlorination of a saturated carbon", "delta_h_kj_per_mol": -110.6, "delta_g_kj_per_mol": -106.1}
{"reaction": "CC#CC=C(C)C(F)(F)F + Cl (hydrogen chloride) → CC#CCC(C)(Cl)C(F)(F)F", "type": "addition of hydrogen chloride to the C=C bond", "delta_h_kj_per_mol": -41.1, "delta_g_kj_per_mol": 7.9}
{"reaction": "CC#CC=C(C)C(F)(F)F + C (methane) → CC#CC=CC + CC(F)(F)F", "type": "exchange of groups with methane", "delta_h_kj_per_mol": 4.9, "delta_g_kj_per_mol": -1.1}
{"reaction": "CC#CC=C(C)C(F)(F)F + [H][H] (hydrogen) → CC#CCC(C)C(F)(F)F", "type": "hydrogenation of the C=C bond", "delta_h_kj_per_mol": -114.0, "delta_g_kj_per_mol": -75.7}
{"reaction": "CC#CC=C(C)C(F)(F)F + Br (hydrogen bromide) → CC#CCC(C)(Br)C(F)(F)F", "type": "addition of hydrogen bromide to the C=C bond", "delta_h_kj_per_mol": -47.4, "delta_g_kj_per_mol": 2.1}